Computed enthalpies of isomers of C13H16N4O2 (gas phase, 298.15 K, ±3 kJ/mol):

isomer: relative enthalpy (kJ/mol)
NC(=O)N1CC[C@H]2C[C@H](C(=O)Nc3ccccn3)[C@H]21: 0
CCOc1cc(NC(C)=O)cc2ncc(CN)nc12: 71
Cc1nnc(N[C@H](O)C[C@@H]2COc3ccccc32)[nH]1: 111
CC(C)[C@H](N)c1cnccc1OC(=O)c1ccn[nH]1: 119
O=C[C@H]1[C@H]2CC[C@H]2NC[C@@H]1NC(=O)c1ccncn1: 157
CO[C@H]1CC[C@@H]1C(=O)Nc1[nH]nc2cc(N)ccc12: 176
CC(C)[C@H](Oc1nnnn1C)c1cccc(C=O)c1: 233
CN(c1ccc2ccnnc2c1[N+](=O)[O-])C(C)(C)C: 486